Dissociation curves, calculated (isolated molecules, molecules kept rigid in the shapes that they have in contact, zero with the same shapes far apart, ±0.1 kcal/mol)

CC=C=C[SiH3] and CCO, Si···C

| distance (Å) | interaction energy (kcal/mol) |
| --- | --- |
| 3.67 | -3.3 |
| 3.87 | -4.4 |
| 4.07 | -4.7 |
| 4.27 | -4.5 |
| 4.47 | -4.1 |
| 4.77 | -3.4 |
| 5.07 | -2.6 |
| 5.57 | -1.7 |
| 6.07 | -1.1 |
| 7.07 | -0.4 |
| 8.07 | -0.1 |
| 10.07 | 0.0 |

N#C[C@@H](O)CO and N#Cc1ccccc1, H···N

| distance (Å) | interaction energy (kcal/mol) |
| --- | --- |
| 1.60 | -5.9 |
| 1.80 | -10.4 |
| 2.00 | -11.4 |
| 2.20 | -10.8 |
| 2.40 | -9.7 |
| 2.70 | -7.8 |
| 3.00 | -6.1 |
| 3.50 | -4.1 |
| 4.00 | -2.9 |
| 5.00 | -1.5 |
| 6.00 | -0.9 |
| 8.00 | -0.4 |

N#CCN=C=N and C#N, C···C

| distance (Å) | interaction energy (kcal/mol) |
| --- | --- |
| 2.74 | -2.7 |
| 2.94 | -4.9 |
| 3.14 | -5.4 |
| 3.34 | -5.1 |
| 3.54 | -4.6 |
| 3.84 | -3.6 |
| 4.14 | -2.8 |
| 4.64 | -1.9 |
| 5.14 | -1.2 |
| 6.14 | -0.6 |
| 7.14 | -0.4 |
| 9.14 | -0.2 |

c1ccccc1 and CC(C)(C)C, C···C

| distance (Å) | interaction energy (kcal/mol) |
| --- | --- |
| 3.57 | -1.3 |
| 3.77 | -2.5 |
| 3.97 | -2.8 |
| 4.17 | -2.6 |
| 4.37 | -2.3 |
| 4.67 | -1.8 |
| 4.97 | -1.3 |
| 5.47 | -0.8 |
| 5.97 | -0.5 |
| 6.97 | -0.2 |
| 7.97 | -0.1 |
| 9.97 | 0.0 |

CF and ClCl, F···Cl

| distance (Å) | interaction energy (kcal/mol) |
| --- | --- |
| 2.42 | -0.4 |
| 2.62 | -2.0 |
| 2.82 | -2.3 |
| 3.02 | -2.1 |
| 3.22 | -1.8 |
| 3.52 | -1.3 |
| 3.82 | -0.9 |
| 4.32 | -0.5 |
| 4.82 | -0.3 |
| 5.82 | -0.1 |
| 6.82 | 0.0 |
| 8.82 | 0.0 |

N#C[C@@H]1CC1=O and Fc1ccccc1, C···C

| distance (Å) | interaction energy (kcal/mol) |
| --- | --- |
| 3.05 | -2.9 |
| 3.25 | -4.8 |
| 3.45 | -5.3 |
| 3.65 | -5.0 |
| 3.85 | -4.5 |
| 4.15 | -3.6 |
| 4.45 | -2.8 |
| 4.95 | -1.8 |
| 5.45 | -1.2 |
| 6.45 | -0.6 |
| 7.45 | -0.3 |
| 9.45 | -0.1 |